Calculated geometry (gas phase, Å, at the energy minimum)

**CC(=O)NC(F)(F)c1cnccc1S[C@]1(NO)C[C@H]1S, C11H13F2N3O2S2**

33
C11H13F2N3O2S2
C -1.7766 1.5112 -2.4485
C -0.8345 -0.3228 3.6545
O -1.6294 -1.1804 3.9651
S -0.7510 0.0523 -0.3440
N 3.6555 -1.2161 -0.2223
H 3.6170 -0.6592 1.7553
N 0.0020 -0.5519 2.5656
C -0.7242 0.9977 4.3604
H -1.5575 -0.7678 -3.7430
H 0.3068 1.2236 4.6209
F 2.0630 0.2744 3.1176
C 3.0295 -0.7358 0.8525
O -2.6451 -1.4590 -2.3015
C 0.9435 -0.4369 -0.3106
C 1.1046 0.2145 2.1436
H -2.4270 -2.2770 -1.8484
H -1.3379 0.9469 5.2524
H 1.0583 -1.0976 -2.3580
C 2.9282 -1.3140 -1.3355
H -3.9152 0.8180 -3.1329
H -0.1465 1.0936 -3.8916
C 1.5917 -0.9526 -1.4321
S -2.9635 1.5104 -3.7713
H -1.0836 1.7916 3.7091
C -1.0624 0.2186 -2.0856
H -0.0810 -1.4777 2.1788
H 3.4374 -1.7126 -2.2034
H 0.4295 1.8387 -2.3244
H -1.9605 2.2056 -1.6425
C -0.3388 1.2874 -2.8445
F 0.7349 1.5158 1.9663
N -1.3646 -1.0057 -2.7727
C 1.6972 -0.3331 0.8706

Rotational constants (GHz): 0.410, 0.187, 0.151

**C1CO[C@H]2OCC[C@H]2C1, C7H12O2**

21
C7H12O2
C 0.0238 0.6846 0.6710
O -0.8885 -1.2489 -0.4797
H 0.9620 2.0933 -0.6701
H -0.0873 1.0683 -2.7687
O -0.6949 -1.2186 1.7798
H 1.1259 -2.1944 1.6698
H 0.9279 -1.0483 3.0071
H -2.0421 -0.1006 0.7786
C 0.7330 -1.2182 1.9497
H 0.9963 -0.0368 -1.9325
H -0.2400 1.3656 1.4829
C 0.0805 1.4509 -0.6468
C 0.0545 0.5069 -1.8441
H -0.7899 2.1101 -0.7050
C -1.0691 -0.4970 -1.6690
C 1.2821 -0.0954 1.0605
H 2.0061 0.5265 1.5824
H -1.0973 -1.2197 -2.4811
H -2.0376 0.0208 -1.6387
H 1.7612 -0.5096 0.1757
C -1.0064 -0.4397 0.6782

Rotational constants (GHz): 2.940, 1.584, 1.259